Calculated bonds broken and formed (isolated molecules, 298.15 K, bond dissociation enthalpies in kcal/mol, ±0.5 kcal/mol)

OB(O)C1C=C1 + chloromethane (CCl) → CB(O)O + ClC1C=C1; broken B-C in OB(O)C1C=C1 104.5, C-Cl in chloromethane (CCl) 83.6; formed B-C in CB(O)O 105.3, C-Cl in ClC1C=C1 88.3; ΔH 188.1 - 193.6 = -5.5 kcal/mol

OC1=CC1CF + chlorine (ClCl) → hydrogen chloride (Cl) + OC1=CC1(Cl)CF; broken H-C in OC1=CC1CF 97.0, Cl-Cl in chlorine (ClCl) 57.8; formed H-Cl in hydrogen chloride (Cl) 103.0, C-Cl in OC1=CC1(Cl)CF 85.1; ΔH 154.8 - 188.1 = -33.3 kcal/mol

OC1C=C1S + chlorine (ClCl) → OC1(Cl)C=C1S + hydrogen chloride (Cl); broken C-H in OC1C=C1S 100.5, Cl-Cl in chlorine (ClCl) 57.8; formed C-Cl in OC1(Cl)C=C1S 87.4, H-Cl in hydrogen chloride (Cl) 103.0; ΔH 158.3 - 190.4 = -32.1 kcal/mol